Bond lengths and angles (computed, isolated molecules, atoms numbered as in the SMILES, hydrogens last)

COC(=O)CC(=O)O/N=C\[Si](C)(C)C

{"bond": "C1-O2", "length_angstrom": 1.433}
{"bond": "O2-C3", "length_angstrom": 1.338}
{"bond": "C3=O4", "length_angstrom": 1.203}
{"bond": "C3-C5", "length_angstrom": 1.508}
{"bond": "C5-C6", "length_angstrom": 1.506}
{"bond": "C6=O7", "length_angstrom": 1.196}
{"bond": "C6-O8", "length_angstrom": 1.362}
{"bond": "O8-N9", "length_angstrom": 1.430}
{"bond": "N9=C10", "length_angstrom": 1.278}
{"bond": "C10-Si11", "length_angstrom": 1.902}
{"bond": "Si11-C12", "length_angstrom": 1.866}
{"bond": "Si11-C13", "length_angstrom": 1.859}
{"bond": "Si11-C14", "length_angstrom": 1.861}

{"angle": "C1-O2-C3", "value_degrees": 114.2}
{"angle": "O2-C3-O4", "value_degrees": 124.2}
{"angle": "O2-C3-C5", "value_degrees": 110.7}
{"angle": "O4-C3-C5", "value_degrees": 125.0}
{"angle": "C3-C5-C6", "value_degrees": 111.6}
{"angle": "C5-C6-O7", "value_degrees": 124.5}
{"angle": "C5-C6-O8", "value_degrees": 117.5}
{"angle": "O7-C6-O8", "value_degrees": 118.0}
{"angle": "C6-O8-N9", "value_degrees": 113.9}
{"angle": "O8-N9-C10", "value_degrees": 108.9}
{"angle": "N9-C10-Si11", "value_degrees": 127.5}
{"angle": "C10-Si11-C12", "value_degrees": 104.9}
{"angle": "C10-Si11-C13", "value_degrees": 108.6}
{"angle": "C10-Si11-C14", "value_degrees": 109.5}

COC(=O)CC(=O)O/N=C\c1ccc(C)cc1

{"bond": "C1-O2", "length_angstrom": 1.432}
{"bond": "O2-C3", "length_angstrom": 1.340}
{"bond": "C3=O4", "length_angstrom": 1.201}
{"bond": "C3-C5", "length_angstrom": 1.509}
{"bond": "C5-C6", "length_angstrom": 1.507}
{"bond": "C6=O7", "length_angstrom": 1.195}
{"bond": "C6-O8", "length_angstrom": 1.369}
{"bond": "O8-N9", "length_angstrom": 1.408}
{"bond": "N9=C10", "length_angstrom": 1.282}
{"bond": "C10-C11", "length_angstrom": 1.463}
{"bond": "C11:C12", "length_angstrom": 1.402}
{"bond": "C12:C13", "length_angstrom": 1.387}
{"bond": "C13:C14", "length_angstrom": 1.395}
{"bond": "C14-C15", "length_angstrom": 1.501}
{"bond": "C14:C16", "length_angstrom": 1.394}
{"bond": "C16:C17", "length_angstrom": 1.386}
{"bond": "C17:C11", "length_angstrom": 1.400}

{"angle": "C1-O2-C3", "value_degrees": 114.5}
{"angle": "O2-C3-O4", "value_degrees": 124.3}
{"angle": "O2-C3-C5", "value_degrees": 111.2}
{"angle": "O4-C3-C5", "value_degrees": 124.5}
{"angle": "C3-C5-C6", "value_degrees": 114.7}
{"angle": "C5-C6-O7", "value_degrees": 124.8}
{"angle": "C5-C6-O8", "value_degrees": 117.6}
{"angle": "O7-C6-O8", "value_degrees": 117.5}
{"angle": "C6-O8-N9", "value_degrees": 112.7}
{"angle": "O8-N9-C10", "value_degrees": 112.3}
{"angle": "N9-C10-C11", "value_degrees": 133.8}
{"angle": "C10-C11-C12", "value_degrees": 126.2}
{"angle": "C10-C11-C17", "value_degrees": 115.5}
{"angle": "C12-C11-C17", "value_degrees": 118.3}

CO/C=N/OC(=O)CB(O)O

{"bond": "C1-O2", "length_angstrom": 1.433}
{"bond": "O2-C3", "length_angstrom": 1.326}
{"bond": "C3=N4", "length_angstrom": 1.276}
{"bond": "N4-O5", "length_angstrom": 1.425}
{"bond": "O5-C6", "length_angstrom": 1.354}
{"bond": "C6=O7", "length_angstrom": 1.204}
{"bond": "C6-C8", "length_angstrom": 1.497}
{"bond": "C8-B9", "length_angstrom": 1.587}
{"bond": "B9-O10", "length_angstrom": 1.361}
{"bond": "B9-O11", "length_angstrom": 1.353}

{"angle": "C1-O2-C3", "value_degrees": 115.2}
{"angle": "O2-C3-N4", "value_degrees": 121.6}
{"angle": "C3-N4-O5", "value_degrees": 107.1}
{"angle": "N4-O5-C6", "value_degrees": 112.2}
{"angle": "O5-C6-O7", "value_degrees": 124.1}
{"angle": "O5-C6-C8", "value_degrees": 110.5}
{"angle": "O7-C6-C8", "value_degrees": 125.4}
{"angle": "C6-C8-B9", "value_degrees": 113.5}
{"angle": "C8-B9-O10", "value_degrees": 117.1}
{"angle": "C8-B9-O11", "value_degrees": 122.7}
{"angle": "O10-B9-O11", "value_degrees": 120.3}

CO/C=N\OC(=O)CB(O)O

{"bond": "C1-O2", "length_angstrom": 1.428}
{"bond": "O2-C3", "length_angstrom": 1.330}
{"bond": "C3=N4", "length_angstrom": 1.275}
{"bond": "N4-O5", "length_angstrom": 1.413}
{"bond": "O5-C6", "length_angstrom": 1.362}
{"bond": "C6=O7", "length_angstrom": 1.207}
{"bond": "C6-C8", "length_angstrom": 1.498}
{"bond": "C8-B9", "length_angstrom": 1.587}
{"bond": "B9-O10", "length_angstrom": 1.352}
{"bond": "B9-O11", "length_angstrom": 1.363}

{"angle": "C1-O2-C3", "value_degrees": 114.3}
{"angle": "O2-C3-N4", "value_degrees": 125.4}
{"angle": "C3-N4-O5", "value_degrees": 109.4}
{"angle": "N4-O5-C6", "value_degrees": 113.7}
{"angle": "O5-C6-O7", "value_degrees": 115.4}
{"angle": "O5-C6-C8", "value_degrees": 119.2}
{"angle": "O7-C6-C8", "value_degrees": 125.4}
{"angle": "C6-C8-B9", "value_degrees": 115.0}
{"angle": "C8-B9-O10", "value_degrees": 124.0}
{"angle": "C8-B9-O11", "value_degrees": 116.1}
{"angle": "O10-B9-O11", "value_degrees": 119.9}